**Bonds broken and formed (calculated, isolated molecules, 298.15 K, bond dissociation enthalpies in kJ/mol, from a machine-learned potential, ±2 kJ/mol)**

CC(=O)NC#Cn1cnnn1 + methane, C -> Cn1cnnn1 + acetamidoacetylene, C#CNC(C)=O; broken N-C in CC(=O)NC#Cn1cnnn1 464, C-H in methane, C 438; formed N-C in Cn1cnnn1 411, C-H in acetamidoacetylene, C#CNC(C)=O 511; ΔH 902 - 922 = -20 kJ/mol